Computed reaction thermochemistry (gas phase, 298.15 K, from a machine-learned potential, ±0.7 kcal/mol)

| reaction | type | reaction enthalpy (kcal/mol) | ΔG (kcal/mol) |
| --- | --- | --- | --- |
| C#CCC(=O)CS(C)(=O)=O + hydrogen, [H][H] = C#CCC(O)CS(C)(=O)=O | hydrogenation of the C=O bond | -19.2 | -9.9 |
| C#CCC(=O)CS(C)(=O)=O + methane, C = (2-oxopropyl)acetylene, C#CCC(C)=O + dimethyl sulfone, CS(C)(=O)=O | exchange of groups with methane | 1.3 | -1.1 |
| C#CCC(=O)CS(C)(=O)=O + methylamine, CN = C#CCC(CS(C)(=O)=O)=NC + water, O | imine formation with methylamine | -2.4 | -1.4 |
| C#CCC(=O)CS(C)(=O)=O + hydroxylamine, NO = C#CCC(CS(C)(=O)=O)=NO + water, O | oxime formation | -11.6 | -10.0 |
| C#CCC(=O)CS(C)(=O)=O + water, O = C#CCC(O)(O)CS(C)(=O)=O | hydration of the carbonyl group | -10.2 | 2.2 |
| C#CCC(=O)CS(C)(=O)=O + chlorine, ClCl = C#CCC(=O)C(Cl)S(C)(=O)=O + hydrogen chloride, Cl | chlorination of a saturated carbon | -22.6 | -21.9 |
| C#CCC(=O)CS(C)(=O)=O + methanol, CO = C#CCC(O)(CS(C)(=O)=O)OC | addition of methanol to the carbonyl group | -14.4 | -0.5 |
| C#CCC(=O)CS(C)(=O)=O + methane, C = ethylacetylene, C#CCC + CS(=O)(=O)CC=O | exchange of groups with methane | 9.7 | 7.1 |